# Heats of reaction (computed, gas phase, 298.15 K, ±0.03 eV)

reaction: ΔH (eV); Gibbs energy of reaction (eV)
CCCBOC(C)=O + ClCl -> CC(=O)OBCCCCl + Cl: -1.294; -1.227
COC1COC(F)C1 + ClCl -> COC1COC(F)(Cl)C1 + Cl: -1.285; -1.276
OB(O)C1CNC2COCCC2C1 + ClCl -> OB(O)C1CNC2C(CCOC2Cl)C1 + Cl: -1.102; -1.103
CC(C)(C)CC(C)(C)Cc1ccccc1 + ClCl -> CC(C)(CCl)CC(C)(C)Cc1ccccc1 + Cl: -1.274; -1.235
CC(C)CC(C)(C)C#N + ClCl -> CC(C)(Cl)CC(C)(C)C#N + Cl: -1.359; -1.304
CC(C)(CC(F)(F)F)C1CC1 + C -> CC(C)C1CC1 + CCC(F)(F)F: 0.033; -0.107
C=CCC(=NO)OC + O -> COC(CCCO)=NO: -0.513; 0.021
COc1ccc(CC(O)(O)C(=O)O)cc1 + C -> COc1ccc(CC(C)(O)O)cc1 + O=CO: 0.161; 0.072
FCc1cccc2ccccc12 + ClCl -> FCc1cccc2cccc(Cl)c12 + Cl: -1.060; -1.021
CC(=O)OCNC(=O)OCc1ccccc1 + ClCl -> CC(=O)OCNC(=O)OCc1ccccc1Cl + Cl: -1.257; -1.223
CC(=O)Oc1ccc(-c2ccccc2)nc1 + ClCl -> CC(=O)Oc1ccc(-c2cccc(Cl)c2)nc1 + Cl: -1.279; -1.249
CCCOCC(F)(F)F + ClCl -> FC(F)(F)COCCCCl + Cl: -1.260; -1.213